A relaxed molecule, calculated positions (Å). Atoms in no particular order

19
C6H10F2O
F -2.820 0.548 0.310
H 1.666 -1.179 1.664
C 0.743 -0.432 -0.265
H 1.018 1.700 -0.460
H 0.882 0.406 1.755
H -1.095 1.451 0.685
C -0.802 -0.560 -0.125
H -0.545 -2.258 1.227
H 1.116 -1.332 -0.753
F -1.536 1.374 -1.253
C -1.521 0.749 -0.031
H 2.447 0.733 -0.795
C 1.366 0.774 -0.930
C -0.567 -1.173 1.277
H -1.320 -1.173 -0.860
C 0.856 -0.571 1.270
O 1.142 0.804 -2.327
H -1.249 -0.869 2.069
H 0.214 1.009 -2.461

Bonds of each atom but hydrogen, with their lengths:
F1: C11 1.358
C3: C7 1.557, H9 1.090, C13 1.512, C16 1.545
C7: C3 1.557, C11 1.496, C14 1.548, H15 1.088
F10: C11 1.373
C11: F1 1.358, H6 1.089, C7 1.496, F10 1.373
C13: C3 1.512, H4 1.095, H12 1.090, O17 1.415
C14: C7 1.548, H8 1.086, C16 1.545, H18 1.088
C16: H2 1.087, C3 1.545, H5 1.091, C14 1.545
O17: C13 1.415, H19 0.960

SMILES: OC[C@H]1CC[C@H]1C(F)F

Atoms in the order of the SMILES: O17, C13, C3, C16, C14, C7, C11, F1, F10